**Acidities (calculated, gas phase, 298.15 K, from a machine-learned potential, ±1.9 kJ/mol)**

NCc1ccc(Br)cn1

ion formed: atom; deprotonation enthalpy (kJ/mol)
[NH-]Cc1ccc(Br)cn1: N; 1605

N#CCBCS

N#C[CH-]BCS: C; 1376